Reaction energies, computed (gas phase, 298.15 K, from a machine-learned potential, ±0.03 eV)

reaction: heat of reaction (eV) | ΔG (eV)
- 2-silylthiophene, [SiH3]c1cccs1 + chlorine, ClCl ⇌ [SiH3]c1cc(Cl)cs1 + hydrogen chloride, Cl: -1.188 | -1.171
- 2-silylthiophene, [SiH3]c1cccs1 + nitric acid, O[N+](=O)[O-] ⇌ O=[N+]([O-])c1ccsc1[SiH3] + water, O: -1.362 | -1.258
- 2-silylthiophene, [SiH3]c1cccs1 + nitric acid, O[N+](=O)[O-] ⇌ O=[N+]([O-])c1ccc([SiH3])s1 + water, O: -1.115 | -1.060
- thiophene, c1ccsc1 + nitric acid, O[N+](=O)[O-] ⇌ 2-nitrothiophene, O=[N+]([O-])c1cccs1 + water, O: -1.141 | -1.103
- thiophene, c1ccsc1 + chlorine, ClCl ⇌ 2-chlorothiophene, Clc1cccs1 + hydrogen chloride, Cl: -1.091 | -1.093
- thiophene, c1ccsc1 + nitric acid, O[N+](=O)[O-] ⇌ O=[N+]([O-])c1ccsc1 + water, O: -1.249 | -1.213
- thiophene, c1ccsc1 + chlorine, ClCl ⇌ Clc1ccsc1 + hydrogen chloride, Cl: -1.194 | -1.195
- Brc1ccncn1 + nitric acid, O[N+](=O)[O-] ⇌ O=[N+]([O-])c1cc(Br)ncn1 + water, O: -1.084 | -1.028
- Brc1ccncn1 + chlorine, ClCl ⇌ Clc1nccc(Br)n1 + hydrogen chloride, Cl: -1.257 | -1.235
- Brc1ccncn1 + chlorine, ClCl ⇌ Clc1cncnc1Br + hydrogen chloride, Cl: -1.124 | -1.101
- Brc1ccncn1 + nitric acid, O[N+](=O)[O-] ⇌ O=[N+]([O-])c1cncnc1Br + water, O: -0.860 | -0.806
- C#Cc1ccncn1 + chlorine, ClCl ⇌ C#Cc1ccnc(Cl)n1 + hydrogen chloride, Cl: -1.275 | -1.254
- C#Cc1ccncn1 + hydrogen, [H][H] ⇌ C=Cc1ccncn1: -1.955 | -1.566
- C#Cc1ccncn1 + chlorine, ClCl ⇌ C#Cc1cc(Cl)ncn1 + hydrogen chloride, Cl: -1.315 | -1.294
- C#Cc1ccncn1 + nitric acid, O[N+](=O)[O-] ⇌ C#Cc1ncncc1[N+](=O)[O-] + water, O: -0.947 | -0.892
- C#Cc1nccc(S)n1 + nitric acid, O[N+](=O)[O-] ⇌ C#Cc1ncc([N+](=O)[O-])c(S)n1 + water, O: -1.074 | -1.001
- C#Cc1nccc(S)n1 + chlorine, ClCl ⇌ C#Cc1nc(S)cc(Cl)n1 + hydrogen chloride, Cl: -1.305 | -1.284
- C#Cc1nccc(S)n1 + methane, C ⇌ acetylene, C#C + Cc1nccc(S)n1: 0.068 | 0.040
- C#Cc1nccc(S)n1 + chlorine, ClCl ⇌ C#Cc1ncc(Cl)c(S)n1 + hydrogen chloride, Cl: -1.194 | -1.166
- C=C(C)c1ncccn1 + water, O ⇌ CC(CO)c1ncccn1: -0.324 | 0.179
- C=C(C)c1ncccn1 + hydrogen bromide, Br ⇌ CC(C)(Br)c1ncccn1: -0.664 | -0.183
- C=C(C)c1ncccn1 + hydrogen, [H][H] ⇌ CC(C)c1ncccn1: -1.176 | -0.805
- C=C(C)c1ncccn1 + 1,3-butadiene, C=CC=C ⇌ CC1(c2ncccn2)CC=CCC1: -1.611 | -0.950
- C=CCc1ncccn1 + hydrogen chloride, Cl ⇌ ClCCCc1ncccn1: -0.666 | -0.202
- C=CCc1ncccn1 + chlorine, ClCl ⇌ C=CC(Cl)c1ncccn1 + hydrogen chloride, Cl: -1.202 | -1.170
- C=CCc1ncccn1 + chlorine, ClCl ⇌ C=CCc1ncc(Cl)cn1 + hydrogen chloride, Cl: -1.193 | -1.171
- C=CCc1ncccn1 + bromine, BrBr ⇌ BrCC(Br)Cc1ncccn1: -1.331 | -0.818
- C=Cc1ccnc(F)n1 + hydrogen, [H][H] ⇌ CCc1ccnc(F)n1: -1.247 | -0.887
- C=Cc1ccnc(F)n1 + chlorine, ClCl ⇌ C=Cc1nc(F)ncc1Cl + hydrogen chloride, Cl: -1.140 | -1.121
- C=Cc1ccnc(F)n1 + bromine, BrBr ⇌ Fc1nccc(C(Br)CBr)n1: -1.089 | -0.597
- C=Cc1ccncn1 + hydrogen chloride, Cl ⇌ CC(Cl)c1ccncn1: -0.602 | -0.141
- C=Cc1ccncn1 + hydrogen bromide, Br ⇌ BrCCc1ccncn1: -0.671 | -0.211
- C=Cc1ccncn1 + bromine, BrBr ⇌ BrCC(Br)c1ccncn1: -1.118 | -0.635
- C=Cc1nccc(N)n1 + hydrogen chloride, Cl ⇌ Nc1ccnc(CCCl)n1: -0.579 | -0.121
- C=Cc1nccc(N)n1 + water, O ⇌ Nc1ccnc(CCO)n1: -0.428 | 0.072
- C=Cc1nccc(N)n1 + 1,3-butadiene, C=CC=C ⇌ Nc1ccnc(C2CC=CCC2)n1: -1.647 | -1.014
- C=Cc1nccc(N)n1 + hydrogen, [H][H] ⇌ CCc1nccc(N)n1: -1.238 | -0.877
- CC(=O)c1ncccn1 + chlorine, ClCl ⇌ CC(=O)c1nccc(Cl)n1 + hydrogen chloride, Cl: -1.318 | -1.294
- CC(=O)c1ncccn1 + methanol, CO ⇌ COC(C)(O)c1ncccn1: -0.535 | 0.046
- CC(=O)c1ncccn1 + hydrogen cyanide, C#N ⇌ CC(O)(C#N)c1ncccn1: -0.623 | -0.118
- CC(=O)c1ncccn1 + nitric acid, O[N+](=O)[O-] ⇌ CC(=O)c1nccc([N+](=O)[O-])n1 + water, O: -1.130 | -1.072